Computed conformers of CC(C)(C)c1ccc2ccc(F)cc2n1 (gas phase, atoms numbered as in the SMILES, hydrogens last, from a machine-learned potential, ±0.1 kcal/mol):

conformer	shape	energy above the lowest (kcal/mol)
1	C1-C2-C5-C6 -121°	0.00
2	C1-C2-C5-C6 179°	0.01